**Enthalpies of isomers (computed, gas phase, 298.15 K)**

C12H12O5 (±1.1 kJ/mol)

isomer: relative enthalpy (kJ/mol)
O=C(O)C/C=C\C(=O)OCOc1ccccc1: 0
O=C(O)C/C=C/C(=O)OCOc1ccccc1: 4

C12H13NO5 (±1.2 kJ/mol)

COC/C=C/C(=O)OCc1ccc([N+](=O)[O-])cc1: 0
COC/C=C\C(=O)OCc1ccc([N+](=O)[O-])cc1: 4

C4H8OSi (±1.2 kJ/mol)

CC(=O)/C=C\[SiH3]: 0
CC(=C=O)C[SiH3]: 37
C=C(O)/C=C/[SiH3]: 41
C#C[SiH2]COC: 142

C10H12OS2 (±2 kJ/mol)

C[S@@](=O)C1=CCC[C@H]1c1cccs1: 0
C[S@@](=O)[C@H]1C[C@@H]1/C=C\c1cccs1: 76
C[S@@](=O)/C(=C/c1cccs1)C1CC1: 77
C[S@@](=O)/C=C/[C@H]1C[C@@H]1c1cccs1: 90